Computed positions (Å) and forces (kcal/mol/Å, ±0.2), distorted molecules. Atoms in the order of the SMILES, hydrogens last

# CC/C(O)=C/C(=O)C[SiH3]

Energy above the relaxed shape: 109.3 kcal/mol

C1: at (1.264, -2.667, -1.354); force (20.4, -45.9, 34.2)
C2: at (0.412, -1.615, -1.822); force (-104.5, 0.0, -89.1)
C3: at (-0.534, -0.969, -0.918); force (-15.6, -120.7, 73.6)
O4: at (-1.452, -1.766, -0.152); force (15.8, 64.5, -10.6)
C5: at (-0.191, 0.133, -0.373); force (-44.4, 199.7, 11.7)
C6: at (-1.241, 0.887, 0.584); force (122.3, 15.7, 66.9)
O7: at (-1.781, 0.262, 1.498); force (-27.5, -6.2, -35.2)
C8: at (-0.822, 2.487, 1.090); force (12.9, -131.6, -19.6)
Si9: at (0.695, 2.521, 2.146); force (-68.4, -98.2, 36.6)
H10: at (1.512, -3.323, -2.193); force (34.8, 16.7, 0.8)
H11: at (1.970, -2.318, -0.557); force (4.3, -10.0, -32.7)
H12: at (0.710, -3.415, -0.849); force (-25.9, -10.7, 25.2)
H13: at (-0.417, -2.011, -2.544); force (37.2, -5.4, 10.1)
H14: at (0.915, -0.920, -2.470); force (6.7, 16.9, 4.4)
H15: at (-1.742, -1.048, 0.625); force (13.0, -55.0, -41.6)
H16: at (0.341, 0.886, -1.032); force (-2.7, -23.5, 26.2)
H17: at (-1.770, 2.719, 1.339); force (-62.7, 37.9, 40.0)
H18: at (-0.602, 2.880, 0.206); force (20.5, 56.2, -87.3)
H19: at (0.332, 1.563, 3.311); force (7.2, 26.9, -8.4)
H20: at (1.816, 1.861, 1.671); force (37.1, -14.3, -29.3)
H21: at (0.856, 3.818, 2.341); force (19.7, 87.0, 24.0)

# FCCc1cccs1

Energy above the relaxed shape: 4.8 kcal/mol

F1: at (-3.111, -1.043, 1.268); force (4.0, 2.0, -2.8)
C2: at (-1.945, -0.324, 1.049); force (14.8, 5.3, 18.6)
C3: at (-1.220, -0.832, -0.184); force (15.4, -14.6, 20.5)
C4: at (0.053, -0.102, -0.425); force (-0.9, 8.4, 0.1)
C5: at (1.298, -0.425, 0.022); force (4.1, -8.5, 5.8)
C6: at (2.286, 0.552, -0.314); force (29.4, -37.9, 19.4)
C7: at (1.766, 1.548, -1.024); force (18.0, 77.4, -36.2)
S8: at (0.091, 1.407, -1.274); force (-6.9, -7.1, 2.0)
H9: at (-2.203, 0.733, 0.916); force (-2.1, -4.4, 1.7)
H10: at (-1.303, -0.411, 1.972); force (-14.1, -0.1, -22.4)
H11: at (-1.842, -0.788, -1.030); force (-23.8, 7.8, -25.2)
H12: at (-0.992, -1.893, -0.084); force (1.4, -1.3, 6.9)
H13: at (1.491, -1.355, 0.555); force (0.4, 7.6, -2.1)
H14: at (3.359, 0.450, -0.075); force (-18.9, 3.0, -3.0)
H15: at (2.305, 2.468, -1.442); force (-20.7, -37.7, 16.7)

# CC(=O)[C@@](N)(O)Cc1ccncc1

Energy above the relaxed shape: 11.4 kcal/mol

C1: at (0.630, 2.123, -2.509); force (-0.1, 0.2, -0.2)
C2: at (-0.669, 1.580, -1.994); force (2.6, 2.2, -3.3)
O3: at (-1.711, 1.693, -2.605); force (4.2, 2.7, -2.9)
C4: at (-0.682, 0.836, -0.644); force (-22.9, 5.1, -16.0)
N5: at (-0.223, 1.760, 0.367); force (-8.4, -5.9, -0.3)
O6: at (-2.052, 0.406, -0.504); force (127.0, -70.9, 168.7)
C7: at (0.280, -0.363, -0.714); force (-8.6, -2.7, 1.9)
C8: at (0.338, -1.117, 0.583); force (1.1, -0.3, 1.1)
C9: at (1.383, -0.919, 1.482); force (-0.5, -0.5, -0.4)
C10: at (1.389, -1.620, 2.684); force (-0.3, 0.6, -0.6)
N11: at (0.440, -2.486, 3.042); force (-0.5, -0.5, -0.3)
C12: at (-0.560, -2.670, 2.174); force (0.4, 0.5, -0.2)
C13: at (-0.657, -2.020, 0.951); force (-0.6, 0.1, 0.1)
H14: at (1.194, 1.306, -2.960); force (0.4, -0.1, -0.3)
H15: at (0.430, 2.868, -3.271); force (0.3, 0.3, 0.0)
H16: at (1.223, 2.535, -1.697); force (0.1, 0.1, -0.1)
H17: at (-0.926, 2.478, 0.502); force (0.5, 0.5, 0.0)
H18: at (-0.137, 1.269, 1.249); force (0.3, 0.1, 0.9)
H19: at (-2.517, 0.691, -1.161); force (-95.6, 66.9, -149.0)
H20: at (-0.070, -1.019, -1.513); force (0.4, 0.2, 0.4)
H21: at (1.276, -0.005, -0.968); force (-0.4, 1.5, -0.1)
H22: at (2.186, -0.233, 1.250); force (0.1, 0.0, 0.1)
H23: at (2.196, -1.479, 3.391); force (0.4, 0.1, 0.3)
H24: at (-1.324, -3.375, 2.476); force (-0.1, -0.1, 0.1)
H25: at (-1.500, -2.202, 0.300); force (0.1, 0.1, 0.1)

# N#CC[C@@H]1NC(=O)[C@@H]1Br

Energy above the relaxed shape: 5.9 kcal/mol

N1: at (0.918, -2.638, 1.961); force (0.8, -1.9, 0.1)
C2: at (0.477, -1.595, 1.734); force (-0.3, 1.9, 2.1)
C3: at (-0.076, -0.291, 1.368); force (-14.1, -12.5, -11.2)
C4: at (-0.498, -0.354, -0.126); force (102.0, 98.2, 19.7)
N5: at (0.713, -0.398, -1.006); force (-16.6, -11.1, 5.7)
C6: at (0.536, 0.812, -1.626); force (-5.2, -5.4, 7.9)
O7: at (1.125, 1.395, -2.487); force (0.5, 0.6, 1.2)
C8: at (-0.734, 1.071, -0.790); force (-10.6, -13.6, -0.7)
Br9: at (-0.714, 2.655, 0.291); force (0.0, -2.8, 0.2)
H10: at (-0.958, -0.088, 1.974); force (0.4, -0.1, 2.6)
H11: at (0.662, 0.481, 1.575); force (-1.5, 0.4, -6.7)
H12: at (-1.208, -1.039, -0.308); force (-56.6, -56.7, -16.3)
H13: at (1.341, -1.161, -1.198); force (1.0, -0.5, -2.4)
H14: at (-1.646, 1.089, -1.376); force (0.3, 3.5, -2.2)